Calculated bond strengths (isolated molecules, 298.15 K, machine-learned potential, ±2 kJ/mol):

O=C(OCS)c1cccc(S)c1:

| bond | radicals formed | bond dissociation enthalpy (kJ/mol) |
| --- | --- | --- |
| C-H | O=C(OCS)c1[c]ccc(S)c1 + [H] (hydrogen atom) | 479 |
| C-H | O=C(OCS)c1[c]c(S)ccc1 + [H] (hydrogen atom) | 477 |
| C-H | O=C(OCS)c1cc[c]c(S)c1 + [H] (hydrogen atom) | 475 |
| C-H | O=C(OCS)c1c[c]cc(S)c1 + [H] (hydrogen atom) | 473 |
| C-C | O=[C]OCS + Sc1c[c]ccc1 | 453 |
| C-O | O=[C]c1cccc(S)c1 + [O]CS | 418 |
| C-H | O=C(O[CH]S)c1cccc(S)c1 + [H] (hydrogen atom) | 404 |
| S-H | O=C(OC[S])c1cccc(S)c1 + [H] (hydrogen atom) | 368 |
| C-S | O=C(OCS)c1c[c]ccc1 + [SH] (sulfanyl radical) | 367 |
| C-O | [O]C(=O)c1cccc(S)c1 + [CH2]S | 349 |
| S-H | O=C(OCS)c1cccc([S])c1 + [H] (hydrogen atom) | 340 |
| C-S | [CH2]OC(=O)c1cccc(S)c1 + [SH] (sulfanyl radical) | 311 |

C(=COc1ccccc1)C=Nc1ccncc1:

| bond | radicals formed | bond dissociation enthalpy (kJ/mol) |
| --- | --- | --- |
| C-H | [c]1ccccc1OC=CC=Nc1ccncc1 + [H] (hydrogen atom) | 482 |
| C-H | [c]1ccc(OC=CC=Nc2ccncc2)cc1 + [H] (hydrogen atom) | 477 |
| C-H | [c]1cnccc1N=CC=COc1ccccc1 + [H] (hydrogen atom) | 476 |
| C-H | [c]1cccc(OC=CC=Nc2ccncc2)c1 + [H] (hydrogen atom) | 474 |
| C-C | [CH]=COc1ccccc1 + [CH]=Nc1ccncc1 | 461 |
| C-H | [C](=COc1ccccc1)C=Nc1ccncc1 + [H] (hydrogen atom) | 461 |
| C-H | [C](=CC=Nc1ccncc1)Oc1ccccc1 + [H] (hydrogen atom) | 459 |
| C-H | [c]1cc(N=CC=COc2ccccc2)ccn1 + [H] (hydrogen atom) | 449 |
| C-H | [C](C=COc1ccccc1)=Nc1ccncc1 + [H] (hydrogen atom) | 415 |
| C-N | [N]=CC=COc1ccccc1 + [c]1ccncc1 | 389 |
| C-O | [CH]=CC=Nc1ccncc1 + [O]c1ccccc1 (phenoxy radical) | 344 |
| C-O | [O]C=CC=Nc1ccncc1 + [c]1ccccc1 (phenyl radical) | 312 |

CC(C)CNC(=O)C(Cl)CS(C)(=O)=O:

| bond | radicals formed | bond dissociation enthalpy (kJ/mol) |
| --- | --- | --- |
| N-H | CC(C)C[N]C(=O)C(Cl)CS(C)(=O)=O + [H] (hydrogen atom) | 459 |
| C-H | [CH2]S(=O)(=O)CC(Cl)C(=O)NCC(C)C + [H] (hydrogen atom) | 437 |
| C-N | CC(C)C[NH] + CS(=O)(=O)CC(Cl)[C]=O | 430 |
| C-N | [CH2]C(C)C + CS(=O)(=O)CC(Cl)C([NH])=O | 426 |
| C-H | [CH2]C(C)CNC(=O)C(Cl)CS(C)(=O)=O + [H] (hydrogen atom) | 426 |
| C-H | CC(C)CNC(=O)C(Cl)[CH]S(C)(=O)=O + [H] (hydrogen atom) | 423 |
| C-H | C[C](C)CNC(=O)C(Cl)CS(C)(=O)=O + [H] (hydrogen atom) | 411 |
| C-H | CC(C)[CH]NC(=O)C(Cl)CS(C)(=O)=O + [H] (hydrogen atom) | 396 |
| C-C | [CH3] (methyl radical) + C[CH]CNC(=O)C(Cl)CS(C)(=O)=O | 377 |
| C-H | CC(C)CNC(=O)[C](Cl)CS(C)(=O)=O + [H] (hydrogen atom) | 373 |
| C-C | CC(C)CNC(=O)[CH]Cl + [CH2]S(C)(=O)=O | 360 |
| C-C | CC(C)CN[C]=O + CS(=O)(=O)C[CH]Cl | 352 |
| C-C | C[CH]C (isopropyl radical) + [CH2]NC(=O)C(Cl)CS(C)(=O)=O | 350 |
| C-Cl | CC(C)CNC(=O)[CH]CS(C)(=O)=O + [Cl] (chlorine atom) | 315 |
| C-S | CC(C)CNC(=O)C(Cl)C[S](=O)=O + [CH3] (methyl radical) | 305 |
| C-S | [CH2]C(Cl)C(=O)NCC(C)C + C[S](=O)=O | 300 |

O=C(NC(CO)C(F)(F)F)c1ccccc1:

| bond | radicals formed | bond dissociation enthalpy (kJ/mol) |
| --- | --- | --- |
| C-F | O=C(NC(CO)[C](F)F)c1ccccc1 + [F] (fluorine atom) | 534 |
| C-H | O=C(NC(CO)C(F)(F)F)c1cc[c]cc1 + [H] (hydrogen atom) | 473 |
| C-H | O=C(NC(CO)C(F)(F)F)c1c[c]ccc1 + [H] (hydrogen atom) | 472 |
| C-H | O=C(NC(CO)C(F)(F)F)c1[c]cccc1 + [H] (hydrogen atom) | 465 |
| N-H | O=C([N]C(CO)C(F)(F)F)c1ccccc1 + [H] (hydrogen atom) | 448 |
| O-H | [O]CC(NC(=O)c1ccccc1)C(F)(F)F + [H] (hydrogen atom) | 447 |
| C-C | O=[C]NC(CO)C(F)(F)F + [c]1ccccc1 (phenyl radical) | 429 |
| C-N | [NH]C(=O)c1ccccc1 + OC[CH]C(F)(F)F | 406 |
| C-N | O=[C]c1ccccc1 + [NH]C(CO)C(F)(F)F | 406 |
| C-O | [CH2]C(NC(=O)c1ccccc1)C(F)(F)F + [OH] (hydroxyl radical) | 401 |
| C-H | O=C(NC([CH]O)C(F)(F)F)c1ccccc1 + [H] (hydrogen atom) | 397 |
| C-H | O=C(N[C](CO)C(F)(F)F)c1ccccc1 + [H] (hydrogen atom) | 393 |
| C-C | O=C(N[CH]CO)c1ccccc1 + F[C](F)F | 382 |
| C-C | O=C(N[CH]C(F)(F)F)c1ccccc1 + [CH2]O | 344 |

COC(=O)c1ccnc(N(C)C)c1:

| bond | radicals formed | bond dissociation enthalpy (kJ/mol) |
| --- | --- | --- |
| C-H | COC(=O)c1[c]cnc(N(C)C)c1 + [H] (hydrogen atom) | 484 |
| C-H | COC(=O)c1[c]c(N(C)C)ncc1 + [H] (hydrogen atom) | 470 |
| C-H | COC(=O)c1c[c]nc(N(C)C)c1 + [H] (hydrogen atom) | 448 |
| C-C | CO[C]=O + CN(C)c1c[c]ccn1 | 444 |
| C-O | C[O] (methoxy radical) + CN(C)c1cc([C]=O)ccn1 | 423 |
| C-H | [CH2]OC(=O)c1ccnc(N(C)C)c1 + [H] (hydrogen atom) | 415 |
| C-N | COC(=O)c1c[c]ncc1 + C[N]C | 406 |
| C-H | [CH2]N(C)c1cc(C(=O)OC)ccn1 + [H] (hydrogen atom) | 380 |
| C-O | [CH3] (methyl radical) + CN(C)c1cc(C([O])=O)ccn1 | 368 |
| C-N | C[N]c1cc(C(=O)OC)ccn1 + [CH3] (methyl radical) | 312 |

O=C(O)CC(=O)C(O)c1ccc(C(F)(F)F)cc1:

| bond | radicals formed | bond dissociation enthalpy (kJ/mol) |
| --- | --- | --- |
| C-F | O=C(O)CC(=O)C(O)c1ccc([C](F)F)cc1 + [F] (fluorine atom) | 498 |
| C-H | O=C(O)CC(=O)C(O)c1c[c]c(C(F)(F)F)cc1 + [H] (hydrogen atom) | 478 |
| C-H | O=C(O)CC(=O)C(O)c1[c]cc(C(F)(F)F)cc1 + [H] (hydrogen atom) | 475 |
| O-H | [O]C(=O)CC(=O)C(O)c1ccc(C(F)(F)F)cc1 + [H] (hydrogen atom) | 465 |
| C-C | O=C(O)CC(=O)C(O)c1cc[c]cc1 + F[C](F)F | 462 |
| C-O | O=[C]CC(=O)C(O)c1ccc(C(F)(F)F)cc1 + [OH] (hydroxyl radical) | 458 |
| O-H | [O]C(C(=O)CC(=O)O)c1ccc(C(F)(F)F)cc1 + [H] (hydrogen atom) | 449 |
| C-H | O=C(O)[CH]C(=O)C(O)c1ccc(C(F)(F)F)cc1 + [H] (hydrogen atom) | 391 |
| C-C | O=[C]O + [CH2]C(=O)C(O)c1ccc(C(F)(F)F)cc1 | 356 |
| C-C | O=C(O)CC(=O)[CH]O + FC(F)(F)c1cc[c]cc1 | 353 |
| C-C | [CH2]C(=O)O + O=[C]C(O)c1ccc(C(F)(F)F)cc1 | 344 |
| C-O | O=C(O)CC(=O)[CH]c1ccc(C(F)(F)F)cc1 + [OH] (hydroxyl radical) | 339 |
| C-H | O=C(O)CC(=O)[C](O)c1ccc(C(F)(F)F)cc1 + [H] (hydrogen atom) | 318 |
| C-C | O=[C]CC(=O)O + O[CH]c1ccc(C(F)(F)F)cc1 | 295 |

CCC(=O)C(C)=O:

| bond | radicals formed | bond dissociation enthalpy (kJ/mol) |
| --- | --- | --- |
| C-H | [CH2]CC(=O)C(C)=O + [H] (hydrogen atom) | 425 |
| C-H | [CH2]C(=O)C(=O)CC + [H] (hydrogen atom) | 398 |
| C-H | C[CH]C(=O)C(C)=O + [H] (hydrogen atom) | 374 |
| C-C | CCC(=O)[C]=O + [CH3] (methyl radical) | 354 |
| C-C | [CH2]C (ethyl radical) + CC(=O)[C]=O | 352 |
| C-C | [CH3] (methyl radical) + [CH2]C(=O)C(C)=O | 348 |
| C-C | CC[C]=O + C[C]=O (acetyl radical) | 308 |

CSCC(=O)CS(C)(=O)=O:

| bond | radicals formed | bond dissociation enthalpy (kJ/mol) |
| --- | --- | --- |
| C-H | [CH2]S(=O)(=O)CC(=O)CSC + [H] (hydrogen atom) | 438 |
| C-H | CSCC(=O)[CH]S(C)(=O)=O + [H] (hydrogen atom) | 414 |
| C-H | [CH2]SCC(=O)CS(C)(=O)=O + [H] (hydrogen atom) | 398 |
| C-C | CSC[C]=O + [CH2]S(C)(=O)=O | 365 |
| C-H | CS[CH]C(=O)CS(C)(=O)=O + [H] (hydrogen atom) | 350 |
| C-C | [CH2]SC + CS(=O)(=O)C[C]=O | 337 |
| C-S | [CH3] (methyl radical) + CS(=O)(=O)CC(=O)C[S] | 315 |
| C-S | CSCC(=O)C[S](=O)=O + [CH3] (methyl radical) | 310 |
| C-S | C[S] + [CH2]C(=O)CS(C)(=O)=O | 285 |
| C-S | [CH2]C(=O)CSC + C[S](=O)=O | 274 |